## Deprotonation enthalpies, calculated (isolated molecules, 298.15 K, ±0.02 eV)

### CNCC1(F)CS1

| ion formed | atom | deprotonation enthalpy (eV) |
| --- | --- | --- |
| C[N-]CC1(F)CS1 | N | 16.570 |

### CCC(O)C[N+](=O)[O-]

| ion formed | atom | deprotonation enthalpy (eV) |
| --- | --- | --- |
| CCC(O)[CH-][N+](=O)[O-] | C | 15.037 |
| CCC([O-])C[N+](=O)[O-] | O | 15.545 |

### CC(C)C1COC1=O

| ion formed | atom | deprotonation enthalpy (eV) |
| --- | --- | --- |
| CC(C)[C-]1COC1=O | C | 16.028 |